## Tautomeric equilibria (computed, gas phase, 298.15 K, machine-learned potential, ±3 kJ/mol)

tautomer A,tautomer B,ΔH (A to B) (kJ/mol),ΔG (A to B) (kJ/mol)
CCc1ccc2c(c1)NC(=Cc1ccccc1)N2,CCc1ccc2nc(Cc3ccccc3)[nH]c2c1,-68,-66
CCc1ccc2[nH]c(Cc3ccccc3)nc2c1,CCc1ccc2nc(Cc3ccccc3)[nH]c2c1,-1,-1
CCc1ccc2[nH]c(Cl)nc2c1,CCc1ccc2nc(Cl)[nH]c2c1,0,0
CCc1ccc2[nH]c(F)nc2c1,CCc1ccc2nc(F)[nH]c2c1,0,0
CCc1ccc2[nH]c(=N)[nH]c2c1,CCc1ccc2nc(N)[nH]c2c1,-26,-24
CCc1ccc2[nH]c(N)nc2c1,CCc1ccc2nc(N)[nH]c2c1,0,0
CCc1ccc2nc(N=C(C)O)[nH]c2c1,CCc1ccc2nc(NC(C)=O)[nH]c2c1,-17,-20
C=C(O)Nc1nc2ccc(CC)cc2[nH]1,CCc1ccc2nc(NC(C)=O)[nH]c2c1,-106,-107
CCc1ccc2[nH]c(NC(C)=O)nc2c1,CCc1ccc2nc(NC(C)=O)[nH]c2c1,0,-1
C=C(O)N=c1[nH]c2ccc(CC)cc2[nH]1,CCc1ccc2nc(NC(C)=O)[nH]c2c1,-120,-122
CCc1ccc2[nH]c(=O)[nH]c2c1,CCc1ccc2nc(O)[nH]c2c1,48,49
CCc1ccc2[nH]c(O)nc2c1,CCc1ccc2nc(O)[nH]c2c1,0,0
CCc1ccc2[nH]c(OC)nc2c1,CCc1ccc2nc(OC)[nH]c2c1,0,0
CCc1ccc2[nH]c(S(C)(=O)=O)nc2c1,CCc1ccc2nc(S(C)(=O)=O)[nH]c2c1,-1,-1